A molecule relaxed and distorted: calculated positions (Å); atoms in the order of the SMILES, hydrogens last

# CP(C)/C=C\[S@](C)=O

1.877 eV higher:
atom,x (Å),y (Å),z (Å)
C1,-1.482,1.734,-0.344
P2,-1.223,-0.163,-0.475
C3,-1.770,-0.451,-2.152
C4,0.590,-0.057,-0.706
C5,1.583,-0.657,0.000
S6,1.408,-1.782,1.187
C7,1.258,-0.499,2.567
O8,2.648,-2.435,1.377
H9,-1.012,2.121,0.548
H10,-1.122,2.099,-1.168
H11,-2.654,1.858,-0.289
H12,-1.595,-1.557,-2.318
H13,-1.355,0.295,-2.846
H14,-2.852,-0.377,-1.980
H15,0.842,0.781,-1.587
H16,2.636,-0.395,-0.275
H17,1.189,-1.053,3.511
H18,0.476,0.164,2.374
H19,2.366,0.048,2.497

Relaxed:
atom,x (Å),y (Å),z (Å)
C1,-1.521,1.728,-0.330
P2,-1.144,-0.072,-0.375
C3,-1.771,-0.453,-2.058
C4,0.631,0.062,-0.767
C5,1.592,-0.564,-0.087
S6,1.317,-1.731,1.241
C7,1.321,-0.509,2.565
O8,2.584,-2.489,1.361
H9,-1.077,2.175,0.558
H10,-1.147,2.245,-1.215
H11,-2.601,1.863,-0.272
H12,-1.494,-1.470,-2.328
H13,-1.376,0.237,-2.805
H14,-2.858,-0.387,-2.053
H15,0.926,0.715,-1.586
H16,2.651,-0.477,-0.317
H17,1.250,-1.067,3.496
H18,0.461,0.146,2.448
H19,2.256,0.045,2.526